**Proton affinities, computed (gas phase, 298.15 K, from a machine-learned potential, ±0.02 eV)**

CS(=O)(=O)c1ccc(C(=O)O)o1

| ion formed | atom | proton affinity (eV) |
| --- | --- | --- |
| CS(=O)(=O)c1ccc(C(O)=[OH+])o1 | O | 8.342 |
| CS(=O)(=[OH+])c1ccc(C(=O)O)o1 | O | 8.297 |

COC(CC#N)=NCO

| ion formed | atom | proton affinity (eV) |
| --- | --- | --- |
| COC(CC#N)=[NH+]CO | N | 9.394 |
| COC(CC#N)=NC[OH2+] | O | 8.501 |
| COC(CC#[NH+])=NCO | N | 8.411 |
| C[OH+]C(CC#N)=NCO | O | 8.125 |

OCC(CO)Oc1ccccc1

| ion formed | atom | proton affinity (eV) |
| --- | --- | --- |
| OCC(C[OH2+])Oc1ccccc1 | O | 8.905 |
| OCC(CO)[OH+]c1ccccc1 | O | 8.683 |

CC(=O)OCCCCCC(C)(C)C

| ion formed | atom | proton affinity (eV) |
| --- | --- | --- |
| CC(=[OH+])OCCCCCC(C)(C)C | O | 8.703 |
| CC(=O)[OH+]CCCCCC(C)(C)C | O | 7.969 |

CC(=O)Nc1cc([N+](=O)[O-])ccc1O

| ion formed | atom | proton affinity (eV) |
| --- | --- | --- |
| CC(=[OH+])Nc1cc([N+](=O)[O-])ccc1O | O | 8.888 |

COC1CC2(OC(F)(F)F)CCCC2N1

| ion formed | atom | proton affinity (eV) |
| --- | --- | --- |
| COC1CC2(OC(F)(F)F)CCCC2[NH2+]1 | N | 9.606 |

O=CC([SiH3])C=CC1CO1

| ion formed | atom | proton affinity (eV) |
| --- | --- | --- |
| [OH+]=CC([SiH3])C=CC1CO1 | O | 9.050 |
| O=CC([SiH3])C=CC1C[OH+]1 | O | 8.605 |

NCC1CCC1N

| ion formed | atom | proton affinity (eV) |
| --- | --- | --- |
| NC1CCC1C[NH3+] | N | 10.109 |
| NCC1CCC1[NH3+] | N | 10.083 |